Conformers, computed (isolated molecules, atoms numbered as in the SMILES, hydrogens last, machine-learned potential, ±0.4 kJ/mol)

CC[C@H]1CN1c1ccc([N+](=O)[O-])cc1

conformer: shape | energy above the lowest (kJ/mol)
- 1: C1-C2-C3-C4 -148°; C4-N5-C6-C7 55°; C8-C9-N10-O11 -180° | 0.0
- 2: C1-C2-C3-C4 87°; C4-N5-C6-C7 -129°; C8-C9-N10-O11 180° | 2.3
- 3: C1-C2-C3-C4 90°; C4-N5-C6-C7 -44°; C8-C9-N10-O11 -180° | 7.2
- 4: C1-C2-C3-C4 -11°; C4-N5-C6-C7 141°; C8-C9-N10-O11 1° | 13.0
- 5: C1-C2-C3-C4 -149°; C4-N5-C6-C7 -34°; C8-C9-N10-O11 180° | 17.1

CS(=O)(=O)C/C=C\c1cccc(CO)c1

- 1: C1-S2-C5-C6 172°; S2-C5-C6-C7 114°; C6-C7-C8-C9 132°; C11-C12-C13-O14 -133°; C12-C13-O14-H28 -67°; hydrogen bond O14-H···O3 2.21 Å | 0.0
- 2: C1-S2-C5-C6 66°; S2-C5-C6-C7 -110°; C6-C7-C8-C9 130°; C11-C12-C13-O14 43°; C12-C13-O14-H28 58° | 8.1
- 3: C1-S2-C5-C6 -68°; S2-C5-C6-C7 108°; C6-C7-C8-C9 -131°; C11-C12-C13-O14 164°; C12-C13-O14-H28 176° | 8.9
- 4: C1-S2-C5-C6 67°; S2-C5-C6-C7 -107°; C6-C7-C8-C9 -55°; C11-C12-C13-O14 150°; C12-C13-O14-H28 173° | 9.7